Isomers of C13H15NO (computed, isolated molecules, 298.15 K, ±3 kJ/mol):

isomer: relative enthalpy (kJ/mol)
COc1ccc2ccc(C(C)C)nc2c1: 0.0
CNc1ccc(CCO)c2ccccc12: 6.8
CC(=O)C[C@@H](CCC#N)c1ccccc1: 12.0
CC(=O)NC1=C[C@@H](c2ccc(C)cc2)C1: 71.5
CC(C)/C=C/[C@@H](O)c1ccc(C#N)cc1: 73.6
C=Cc1cccc(NC(=O)CC2CC2)c1: 88.7
COc1ccc([C@@H]2CC[C@H]2CC#N)cc1: 126.8
N#Cc1ccc(COCC2CCC2)cc1: 147.8
O=C[C@@H](/C=C/C1CCC1)c1ccncc1: 185.0
C=C(C)/C=C/OCC(=C)c1ccncc1: 202.7
C#CCC/C(=N\Cc1ccccc1)OC: 232.2
C#CC/C(Cc1ccc(OC)cc1)=N/C: 271.2